## Calculated bonds broken and formed (gas phase, 298.15 K, bond dissociation enthalpies in kcal/mol, ±0.5 kcal/mol)

O=P(O)(O)OC1CCCC1 + hydrogen, [H][H] -> phosphoric acid, O=P(O)(O)O + cyclopentane, C1CCCC1
Broken: O-C in O=P(O)(O)OC1CCCC1 92.9, H-H in hydrogen, [H][H] 104.1
Formed: O-H in phosphoric acid, O=P(O)(O)O 114.7, C-H in cyclopentane, C1CCCC1 96.1
ΔH = 197.0 - 210.8 = -13.8 kcal/mol